One bond to hydrogen stretched or pressed, calculated positions (Å) and forces (eV/Å, ±0.009). Atoms in the order of the SMILES, hydrogens last

| molecule | bond | relaxed length (Å) | length (Å) | force on H, away from its neighbour (eV/Å) | energy above the relaxed shape (eV) |
| --- | --- | --- | --- | --- | --- |
| C[S@@](=O)/C=C/C(N)=O | C4–H12 | 1.08 | 1.29 | -4.17 | 0.55 |
| CC(=O)O[C@@H]([SiH3])CC(C)C | C10–H24 | 1.09 | 0.96 | 6.32 | 0.36 |
| N[C@@H](C(=O)NCC1CCC1)C(F)(F)F | C8–H23 | 1.09 | 1.01 | 3.66 | 0.14 |

C[S@@](=O)/C=C/C(N)=O:

| atom | x (Å) | y (Å) | z (Å) | Fx (eV/Å) | Fy (eV/Å) | Fz (eV/Å) |
| --- | --- | --- | --- | --- | --- | --- |
| C1 | -2.54 | 0.53 | 1.11 | 0.01 | 0.02 | 0.00 |
| S2 | -1.11 | -0.37 | 1.75 | -0.03 | 0.10 | 0.07 |
| O3 | -1.25 | -1.77 | 1.31 | 0.01 | 0.02 | -0.02 |
| C4 | 0.07 | 0.41 | 0.68 | 0.55 | 3.70 | 0.41 |
| C5 | 0.76 | -0.34 | -0.17 | 0.05 | 0.27 | 0.04 |
| C6 | 1.80 | 0.29 | -1.04 | 0.01 | 0.01 | -0.02 |
| N7 | 2.44 | -0.58 | -1.86 | 0.03 | 0.03 | -0.02 |
| O8 | 2.04 | 1.48 | -1.01 | 0.03 | 0.00 | -0.02 |
| H9 | -2.39 | 1.60 | 1.27 | 0.00 | -0.02 | 0.00 |
| H10 | -3.40 | 0.18 | 1.66 | -0.01 | -0.01 | 0.01 |
| H11 | -2.64 | 0.30 | 0.05 | 0.00 | 0.00 | 0.00 |
| H12 | 0.28 | 1.68 | 0.81 | -0.61 | -4.10 | -0.47 |
| H13 | 0.56 | -1.41 | -0.23 | -0.02 | 0.01 | 0.02 |
| H14 | 2.25 | -1.56 | -1.84 | 0.00 | -0.02 | 0.00 |
| H15 | 3.17 | -0.22 | -2.46 | -0.02 | -0.01 | 0.01 |

CC(=O)O[C@@H]([SiH3])CC(C)C:

| atom | x (Å) | y (Å) | z (Å) | Fx (eV/Å) | Fy (eV/Å) | Fz (eV/Å) |
| --- | --- | --- | --- | --- | --- | --- |
| C1 | -2.09 | 0.58 | -2.74 | 0.03 | -0.01 | 0.01 |
| C2 | -1.96 | 0.52 | -1.25 | -0.05 | 0.05 | 0.00 |
| O3 | -2.61 | 1.17 | -0.47 | 0.02 | -0.02 | -0.03 |
| O4 | -1.01 | -0.36 | -0.89 | 0.01 | -0.01 | 0.01 |
| C5 | -0.78 | -0.51 | 0.54 | 0.00 | 0.03 | 0.00 |
| Si6 | -1.85 | -1.93 | 1.17 | -0.01 | 0.01 | 0.02 |
| C7 | 0.71 | -0.74 | 0.74 | 0.01 | -0.02 | -0.04 |
| C8 | 1.61 | 0.38 | 0.20 | 0.10 | 0.00 | 0.06 |
| C9 | 3.07 | 0.00 | 0.43 | -0.01 | -0.01 | -0.04 |
| C10 | 1.30 | 1.72 | 0.84 | 5.56 | -1.85 | 1.29 |
| H11 | -1.17 | 0.97 | -3.17 | -0.02 | -0.01 | 0.01 |
| H12 | -2.24 | -0.42 | -3.14 | 0.00 | 0.00 | -0.01 |
| H13 | -2.92 | 1.23 | -3.01 | 0.00 | 0.01 | 0.00 |
| H14 | -1.09 | 0.42 | 1.03 | 0.00 | 0.00 | 0.00 |
| H15 | -1.75 | -1.99 | 2.65 | 0.00 | 0.00 | 0.00 |
| H16 | -3.25 | -1.72 | 0.77 | 0.01 | 0.00 | 0.00 |
| H17 | -1.35 | -3.19 | 0.60 | 0.00 | 0.00 | -0.01 |
| H18 | 1.00 | -1.68 | 0.26 | -0.01 | 0.01 | 0.01 |
| H19 | 0.89 | -0.86 | 1.81 | 0.01 | 0.00 | 0.01 |
| H20 | 1.44 | 0.46 | -0.87 | 0.00 | 0.00 | -0.01 |
| H21 | 3.31 | -0.95 | -0.04 | 0.01 | -0.01 | 0.00 |
| H22 | 3.74 | 0.76 | 0.01 | 0.00 | 0.00 | 0.00 |
| H23 | 3.29 | -0.07 | 1.49 | 0.00 | 0.00 | 0.01 |
| H24 | 0.41 | 2.02 | 0.64 | -5.87 | 1.93 | -1.33 |
| H25 | 1.99 | 2.49 | 0.49 | 0.10 | -0.03 | 0.03 |
| H26 | 1.40 | 1.66 | 1.93 | 0.10 | -0.03 | 0.01 |

N[C@@H](C(=O)NCC1CCC1)C(F)(F)F:

| atom | x (Å) | y (Å) | z (Å) | Fx (eV/Å) | Fy (eV/Å) | Fz (eV/Å) |
| --- | --- | --- | --- | --- | --- | --- |
| N1 | 1.54 | 3.12 | 1.33 | -0.02 | -0.02 | 0.02 |
| C2 | 1.56 | 1.87 | 0.61 | 0.01 | 0.00 | 0.01 |
| C3 | 0.49 | 0.95 | 1.22 | -0.06 | 0.01 | 0.03 |
| O4 | -0.49 | 1.42 | 1.77 | 0.05 | -0.02 | -0.03 |
| N5 | 0.73 | -0.37 | 1.08 | 0.01 | 0.01 | -0.01 |
| C6 | -0.25 | -1.37 | 1.46 | -0.01 | 0.02 | 0.00 |
| C7 | -1.11 | -1.85 | 0.30 | -0.07 | -0.06 | 0.01 |
| C8 | -0.44 | -2.35 | -1.00 | -2.93 | -1.69 | 0.63 |
| C9 | -1.60 | -1.71 | -1.78 | -0.09 | -0.07 | 0.03 |
| C10 | -1.89 | -0.82 | -0.55 | 0.01 | -0.03 | 0.00 |
| C11 | 1.31 | 2.03 | -0.89 | 0.01 | -0.02 | -0.02 |
| F12 | 1.49 | 0.86 | -1.53 | 0.00 | 0.02 | 0.01 |
| F13 | 2.16 | 2.91 | -1.42 | -0.01 | -0.01 | 0.01 |
| F14 | 0.07 | 2.45 | -1.16 | 0.01 | 0.00 | 0.00 |
| H15 | 0.58 | 3.35 | 1.56 | 0.00 | 0.00 | 0.00 |
| H16 | 1.95 | 3.87 | 0.79 | 0.01 | 0.02 | -0.01 |
| H17 | 2.54 | 1.40 | 0.69 | 0.00 | 0.01 | 0.00 |
| H18 | 1.53 | -0.65 | 0.55 | 0.01 | 0.00 | -0.01 |
| H19 | -0.87 | -0.92 | 2.23 | 0.00 | -0.01 | 0.00 |
| H20 | 0.29 | -2.21 | 1.90 | 0.00 | 0.00 | 0.00 |
| H21 | -1.79 | -2.61 | 0.68 | 0.01 | 0.02 | 0.00 |
| H22 | -0.27 | -3.42 | -1.10 | -0.06 | -0.03 | 0.01 |
| H23 | 0.42 | -1.86 | -1.18 | 3.12 | 1.79 | -0.66 |
| H24 | -2.41 | -2.42 | -1.95 | 0.01 | 0.03 | 0.00 |
| H25 | -1.36 | -1.21 | -2.72 | 0.01 | 0.01 | -0.03 |
| H26 | -1.35 | 0.12 | -0.61 | 0.00 | 0.01 | 0.00 |
| H27 | -2.92 | -0.63 | -0.28 | -0.01 | 0.01 | 0.00 |